Bond lengths and angles (computed, gas phase, atoms numbered as in the SMILES, hydrogens last)

**SC/N=C/CCc1ccccc1**

bond	length (Å)
S1-C2	1.813
C2-N3	1.446
N3=C4	1.270
C4-C5	1.493
C5-C6	1.539
C6-C7	1.507
C7:C8	1.396
C8:C9	1.389
C9:C10	1.392
C10:C11	1.389
C11:C12	1.393
C12:C7	1.393

angle	value (degrees)
S1-C2-N3	110.2
C2-N3-C4	115.9
N3-C4-C5	121.7
C4-C5-C6	110.2
C5-C6-C7	111.9
C6-C7-C8	120.6
C6-C7-C12	120.8
C8-C7-C12	118.5
C7-C8-C9	120.8
C8-C9-C10	120.2
C9-C10-C11	119.6
C10-C11-C12	120.0
C11-C12-C7	120.9

**C#CCCCCCBr**

bond	length (Å)
C1#C2	1.205
C2-C3	1.461
C3-C4	1.529
C4-C5	1.521
C5-C6	1.521
C6-C7	1.512
C7-Br8	1.951

angle	value (degrees)
C1-C2-C3	178.4
C2-C3-C4	112.6
C3-C4-C5	111.8
C4-C5-C6	112.2
C5-C6-C7	114.1
C6-C7-Br8	112.0

**C#CCCCCCC=O**

bond	length (Å)
C1#C2	1.206
C2-C3	1.462
C3-C4	1.530
C4-C5	1.521
C5-C6	1.521
C6-C7	1.517
C7-C8	1.501
C8=O9	1.207

angle	value (degrees)
C1-C2-C3	178.8
C2-C3-C4	112.7
C3-C4-C5	113.0
C4-C5-C6	112.4
C5-C6-C7	112.2
C6-C7-C8	114.2
C7-C8-O9	124.4

**C#CCCCCCCC**

bond	length (Å)
C1#C2	1.206
C2-C3	1.462
C3-C4	1.531
C4-C5	1.522
C5-C6	1.525
C6-C7	1.523
C7-C8	1.522
C8-C9	1.522

angle	value (degrees)
C1-C2-C3	178.7
C2-C3-C4	112.7
C3-C4-C5	112.7
C4-C5-C6	113.6
C5-C6-C7	114.1
C6-C7-C8	113.0
C7-C8-C9	112.5

**C#CCCCCCCl**

bond	length (Å)
C1#C2	1.206
C2-C3	1.462
C3-C4	1.530
C4-C5	1.521
C5-C6	1.520
C6-C7	1.513
C7-Cl8	1.792

angle	value (degrees)
C1-C2-C3	178.6
C2-C3-C4	112.5
C3-C4-C5	112.8
C4-C5-C6	112.2
C5-C6-C7	113.7
C6-C7-Cl8	111.8

**C#CCCCCCNC(C)=O**

bond	length (Å)
C1#C2	1.206
C2-C3	1.461
C3-C4	1.528
C4-C5	1.522
C5-C6	1.525
C6-C7	1.525
C7-N8	1.451
N8-C9	1.358
C9-C10	1.509
C9=O11	1.220

angle	value (degrees)
C1-C2-C3	178.6
C2-C3-C4	112.7
C3-C4-C5	111.3
C4-C5-C6	113.4
C5-C6-C7	113.8
C6-C7-N8	113.0
C7-N8-C9	122.6
N8-C9-C10	115.6
N8-C9-O11	122.6
C10-C9-O11	121.8